## Reaction enthalpies from bond strengths, computed (isolated molecules, 298.15 K, bond dissociation enthalpies in kcal/mol, ±0.6 kcal/mol)

CC(C)(C)c1ccc2c(S)c[nH]c2c1 + Br → CC(C)(C)c1ccc2c(Br)c[nH]c2c1 + S
Broken: C-S in CC(C)(C)c1ccc2c(S)c[nH]c2c1 95.5, Br-H in Br 87.2
Formed: C-Br in CC(C)(C)c1ccc2c(Br)c[nH]c2c1 87.9, S-H in S 90.9
ΔH = 182.7 - 178.8 = 3.9 kcal/mol

CCc1cccc2ccc(C(C)(C)C)cc12 + BrBr → CC(C)(C)Br + CCc1cccc2ccc(Br)cc12
Broken: C-C in CCc1cccc2ccc(C(C)(C)C)cc12 98.9, Br-Br in BrBr 46.0
Formed: C-Br in CC(C)(C)Br 71.1, C-Br in CCc1cccc2ccc(Br)cc12 82.4
ΔH = 144.9 - 153.5 = -8.6 kcal/mol

COC(=O)OCC(N)=O + [H][H] → COC(=O)O + CC(N)=O
Broken: O-C in COC(=O)OCC(N)=O 85.5, H-H in [H][H] 104.1
Formed: O-H in COC(=O)O 110.2, C-H in CC(N)=O 98.5
ΔH = 189.6 - 208.7 = -19.1 kcal/mol